# Bonds broken and formed (calculated, isolated molecules, 298.15 K, bond dissociation enthalpies in kJ/mol, from a machine-learned potential, ±2 kJ/mol)

C=CC(N)OC=N + hydrogen bromide, Br -> NBr + C=CCOC=N
Broken: N-C in C=CC(N)OC=N 323, Br-H in hydrogen bromide, Br 365
Formed: N-Br in NBr 218, C-H in C=CCOC=N 349
ΔH = 688 - 567 = 121 kJ/mol

C=CC(O)OC=N + methane, C -> methanol, CO + C=CCOC=N
Broken: O-C in C=CC(O)OC=N 365, C-H in methane, C 438
Formed: O-C in methanol, CO 384, C-H in C=CCOC=N 349
ΔH = 803 - 733 = 70 kJ/mol

C=CC(OC=N)C(=O)OC + hydrogen, [H][H] -> C=N + C=CC(O)C(=O)OC
Broken: C-O in C=CC(OC=N)C(=O)OC 421, H-H in hydrogen, [H][H] 435
Formed: C-H in C=N 401, O-H in C=CC(O)C(=O)OC 465
ΔH = 856 - 866 = -10 kJ/mol

C=CC(OC=N)C1CCC1 + hydrogen sulfide, S -> mercaptocyclobutane, SC1CCC1 + C=CCOC=N
Broken: C-C in C=CC(OC=N)C1CCC1 313, S-H in hydrogen sulfide, S 380
Formed: C-S in mercaptocyclobutane, SC1CCC1 320, C-H in C=CCOC=N 349
ΔH = 693 - 669 = 24 kJ/mol